# Geometry, computed (isolated molecules, Å, at the energy minimum)

31
C10H16BNO3
C 0.837 2.169 1.901
C 1.033 0.387 -0.248
H 2.209 -1.995 -0.194
H 0.740 2.848 2.736
H -4.058 0.083 1.281
H 2.461 -2.709 -2.477
C -3.224 0.781 1.351
N 1.581 -2.921 -2.024
H -2.752 0.844 0.373
O -1.173 1.220 2.604
C -2.257 0.314 2.420
H -0.833 -0.407 0.445
B -0.170 -0.492 -2.375
H 0.103 -2.261 -3.020
H -2.749 0.284 3.389
O -0.934 0.637 -2.449
H 2.680 2.977 1.194
C 2.017 1.346 -0.038
H 0.497 -2.366 -0.343
H 2.861 1.406 -0.712
C 1.913 2.231 1.036
H 1.977 -0.299 -2.009
C -0.060 0.326 0.629
H -0.641 1.306 -1.827
H -3.616 1.763 1.608
C -0.159 1.209 1.699
C 1.367 -2.007 -0.893
H -1.874 -0.687 2.211
C 1.105 -0.581 -1.402
H 1.643 -3.877 -1.701
O -0.523 -1.529 -3.165
SMILES: CCOc1cccc([C@@H](CN)B(O)O)c1

28
C9H13ClN2O2S
C 1.742 1.175 -1.642
N -1.699 0.091 1.715
Cl -3.973 0.714 0.613
C -0.251 0.140 -0.629
H 1.924 -1.266 -2.855
H -1.516 -1.207 4.163
H 0.483 -2.010 -2.154
H -0.594 1.477 -3.066
H -2.145 0.656 -1.557
O 0.935 -1.914 2.998
H -1.151 0.530 4.408
C -2.286 0.378 0.564
C 0.632 0.141 -1.858
C -1.616 0.417 -0.650
C -0.743 -0.474 4.367
H -0.938 -0.243 -3.319
H 1.327 2.178 -1.539
C 1.253 -1.253 -1.997
O 1.440 0.494 3.339
H 2.414 1.170 -2.500
N 0.359 -0.151 0.532
H -0.211 -0.715 5.286
S 0.496 -0.558 3.119
H 1.817 -1.513 -1.105
H 2.314 0.943 -0.746
H 0.530 0.473 -3.974
C -0.149 0.483 -3.122
C -0.397 -0.156 1.609
SMILES: CC(C)(C)c1cc(Cl)nc(S(C)(=O)=O)n1